Bond dissociation enthalpies (computed, gas phase, 298.15 K, machine-learned potential, ±0.02 eV):

NC(=O)C(CCCO)=NO:

bond,radicals formed,bond dissociation enthalpy (eV)
N-H,[NH]C(=O)C(CCCO)=NO + [H],5.038
O-H,NC(=O)C(CCC[O])=NO + [H],4.696
C-C,NC(=O)[C]=NO + [CH2]CCO,4.589
C-N,[NH2] + O=[C]C(CCCO)=NO,4.537
C-H,NC(=O)C(C[CH]CO)=NO + [H],4.369
C-O,[CH2]CCC(=NO)C(N)=O + [OH],4.261
C-C,N[C]=O + OCCC[C]=NO,4.229
C-H,NC(=O)C(CC[CH]O)=NO + [H],4.128
C-C,[CH2]CC(=NO)C(N)=O + [CH2]O,3.942
C-H,NC(=O)C([CH]CCO)=NO + [H],3.860
O-H,NC(=O)C(CCCO)=N[O] + [H],3.668
C-C,[CH2]C(=NO)C(N)=O + [CH2]CO,3.498
N-O,[N]=C(CCCO)C(N)=O + [OH],2.769

NC(=O)C(CCc1ccccc1)=NO:

bond,radicals formed,bond dissociation enthalpy (eV)
N-H,[NH]C(=O)C(CCc1ccccc1)=NO + [H],4.995
C-H,NC(=O)C(CCc1cc[c]cc1)=NO + [H],4.889
C-H,NC(=O)C(CCc1[c]cccc1)=NO + [H],4.877
C-H,NC(=O)C(CCc1c[c]ccc1)=NO + [H],4.876
C-C,[CH2]CC(=NO)C(N)=O + [c]1ccccc1,4.497
C-C,NC(=O)[C]=NO + [CH2]Cc1ccccc1,4.454
C-N,[NH2] + O=[C]C(CCc1ccccc1)=NO,4.444
C-C,N[C]=O + ON=[C]CCc1ccccc1,4.095
C-H,NC(=O)C(C[CH]c1ccccc1)=NO + [H],3.892
C-H,NC(=O)C([CH]Cc1ccccc1)=NO + [H],3.836
O-H,NC(=O)C(CCc1ccccc1)=N[O] + [H],3.649
C-C,[CH2]C(=NO)C(N)=O + [CH2]c1ccccc1,2.822
N-O,[N]=C(CCc1ccccc1)C(N)=O + [OH],2.718

NC(=O)CC(=NO)C1CCC1:

bond,radicals formed,bond dissociation enthalpy (eV)
N-H,[NH]C(=O)CC(=NO)C1CCC1 + [H],4.977
C-N,[NH2] + O=[C]CC(=NO)C1CCC1,4.396
C-H,NC(=O)CC(=NO)C1[CH]CC1 + [H],4.366
C-H,NC(=O)CC(=NO)C1C[CH]C1 + [H],4.357
C-C,NC(=O)C[C]=NO + [CH]1CCC1,4.310
C-C,[CH2]C(N)=O + ON=[C]C1CCC1,4.101
C-H,NC(=O)[CH]C(=NO)C1CCC1 + [H],3.868
C-H,NC(=O)CC(=NO)[C]1CCC1 + [H],3.738
O-H,NC(=O)CC(=N[O])C1CCC1 + [H],3.704
C-C,N[C]=O + [CH2]C(=NO)C1CCC1,3.325
N-O,[N]=C(CC(N)=O)C1CCC1 + [OH],2.758

NC(=O)CC(=NO)c1ccc(Cl)cc1:

bond,radicals formed,bond dissociation enthalpy (eV)
N-H,[NH]C(=O)CC(=NO)c1ccc(Cl)cc1 + [H],4.995
C-H,NC(=O)CC(=NO)c1c[c]c(Cl)cc1 + [H],4.963
C-H,NC(=O)CC(=NO)c1[c]cc(Cl)cc1 + [H],4.936
C-C,NC(=O)C[C]=NO + Clc1cc[c]cc1,4.897
C-N,[NH2] + O=[C]CC(=NO)c1ccc(Cl)cc1,4.422
C-Cl,NC(=O)CC(=NO)c1cc[c]cc1 + [Cl],4.212
C-C,[CH2]C(N)=O + ON=[C]c1ccc(Cl)cc1,4.070
C-H,NC(=O)[CH]C(=NO)c1ccc(Cl)cc1 + [H],3.998
O-H,NC(=O)CC(=N[O])c1ccc(Cl)cc1 + [H],3.692
C-C,N[C]=O + [CH2]C(=NO)c1ccc(Cl)cc1,3.348
N-O,[N]=C(CC(N)=O)c1ccc(Cl)cc1 + [OH],2.788

NC(=O)CC=NO:

bond,radicals formed,bond dissociation enthalpy (eV)
N-H,[NH]C(=O)CC=NO + [H],4.919
C-H,NC(=O)C[C]=NO + [H],4.546
C-N,[NH2] + O=[C]CC=NO,4.358
C-C,[CH2]C(N)=O + [CH]=NO,4.097
O-H,NC(=O)CC=N[O] + [H],3.685
C-H,NC(=O)[CH]C=NO + [H],3.652
C-C,N[C]=O + [CH2]C=NO,3.189
N-O,[N]=CCC(N)=O + [OH],2.749

NC(CCc1ccccc1)=NO:

bond,radicals formed,bond dissociation enthalpy (eV)
C-H,NC(CCc1[c]cccc1)=NO + [H],4.902
C-H,NC(CCc1cc[c]cc1)=NO + [H],4.900
C-H,NC(CCc1c[c]ccc1)=NO + [H],4.882
C-N,[NH2] + ON=[C]CCc1ccccc1,4.505
C-C,N[C]=NO + [CH2]Cc1ccccc1,4.488
C-C,[CH2]CC(N)=NO + [c]1ccccc1,4.482
N-H,[NH]C(CCc1ccccc1)=NO + [H],4.058
C-H,NC([CH]Cc1ccccc1)=NO + [H],3.914
O-H,NC(CCc1ccccc1)=N[O] + [H],3.829
C-H,NC(C[CH]c1ccccc1)=NO + [H],3.823
C-C,[CH2]C(N)=NO + [CH2]c1ccccc1,2.976
N-O,[N]=C(N)CCc1ccccc1 + [OH],2.881

NC(Cc1cccs1)=NO:

bond,radicals formed,bond dissociation enthalpy (eV)
C-H,NC(Cc1cc[c]s1)=NO + [H],5.098
C-H,NC(Cc1c[c]cs1)=NO + [H],5.008
C-H,NC(Cc1[c]ccs1)=NO + [H],5.006
C-N,[NH2] + ON=[C]Cc1cccs1,4.599
C-C,[CH2]C(N)=NO + [c]1cccs1,4.289
N-H,[NH]C(Cc1cccs1)=NO + [H],4.097
O-H,NC(Cc1cccs1)=N[O] + [H],3.879
C-C,N[C]=NO + [CH2]c1cccs1,3.826
C-H,NC([CH]c1cccs1)=NO + [H],3.528
N-O,[N]=C(N)Cc1cccs1 + [OH],2.886

NCC(F)=NO:

bond,radicals formed,bond dissociation enthalpy (eV)
C-F,NC[C]=NO + [F],5.215
N-H,[NH]CC(F)=NO + [H],4.405
C-C,[CH2]N + ON=[C]F,4.237
O-H,NCC(F)=N[O] + [H],3.853
C-H,N[CH]C(F)=NO + [H],3.477
C-N,[NH2] + [CH2]C(F)=NO,3.197
N-O,[N]=C(F)CN + [OH],2.797